Calculated reaction enthalpies from bond strengths (isolated molecules, 298.15 K, bond dissociation enthalpies in kJ/mol, from a machine-learned potential, ±2 kJ/mol):

C#Cc1cc(C#N)[nH]n1 + hydrogen sulfide (S) -> N#Cc1cc(S)n[nH]1 + acetylene (C#C)
Broken: C-C in C#Cc1cc(C#N)[nH]n1 601, S-H in hydrogen sulfide (S) 380
Formed: C-S in N#Cc1cc(S)n[nH]1 387, C-H in acetylene (C#C) 557
ΔH = 981 - 944 = 37 kJ/mol

C#Cc1cc(C#N)n[nH]1 + hydrogen bromide (Br) -> C#Cc1cc(Br)n[nH]1 + hydrogen cyanide (C#N)
Broken: C-C in C#Cc1cc(C#N)n[nH]1 570, Br-H in hydrogen bromide (Br) 365
Formed: C-Br in C#Cc1cc(Br)n[nH]1 354, C-H in hydrogen cyanide (C#N) 528
ΔH = 935 - 882 = 53 kJ/mol

C#Cc1cc(CN)[nH]n1 + methane (C) -> C#Cc1cc(CC)[nH]n1 + ammonia (N)
Broken: C-N in C#Cc1cc(CN)[nH]n1 313, C-H in methane (C) 438
Formed: C-C in C#Cc1cc(CC)[nH]n1 325, N-H in ammonia (N) 449
ΔH = 751 - 774 = -23 kJ/mol

C#Cc1cc(F)[nH]n1 + hydrogen chloride (Cl) -> chloroacetylene (C#CCl) + Fc1ccn[nH]1
Broken: C-C in C#Cc1cc(F)[nH]n1 597, Cl-H in hydrogen chloride (Cl) 431
Formed: C-Cl in chloroacetylene (C#CCl) 459, C-H in Fc1ccn[nH]1 489
ΔH = 1028 - 948 = 80 kJ/mol

C#Cc1cc(NC(C)=O)n[nH]1 + hydrogen chloride (Cl) -> C#Cc1cc(NC(=O)CCl)n[nH]1 + hydrogen ([H][H])
Broken: C-H in C#Cc1cc(NC(C)=O)n[nH]1 410, Cl-H in hydrogen chloride (Cl) 431
Formed: C-Cl in C#Cc1cc(NC(=O)CCl)n[nH]1 332, H-H in hydrogen ([H][H]) 435
ΔH = 841 - 767 = 74 kJ/mol